Calculated positions (pm), a relaxed molecule. Atoms in the order of the SMILES, hydrogens last

16
C5H7NO3
C -270.1 66.4 -125.4
C -211.0 -35.0 -32.2
O -255.1 -146.1 -15.0
N -100.3 14.4 41.7
C 6.2 -54.5 36.6
C 126.1 -15.6 116.4
C 248.6 -2.6 29.9
O 252.8 -22.9 -88.5
O 355.6 35.1 102.1
H -192.6 106.0 -190.9
H -349.6 21.1 -183.6
H -309.0 149.9 -67.3
H 13.7 -144.3 -24.9
H 146.9 -91.7 192.0
H 108.2 78.2 168.7
H 429.6 41.5 40.3

SMILES: CC(=O)/N=C/CC(=O)O